## Computed reaction enthalpies from bond strengths (isolated molecules, 298.15 K, bond dissociation enthalpies in kcal/mol, machine-learned potential, ±0.5 kcal/mol)

CCSCCO + Br (hydrogen bromide) -> CBr (bromomethane) + CSCCO; broken C-C in CCSCCO 82.3, Br-H in Br (hydrogen bromide) 87.2; formed C-Br in CBr (bromomethane) 70.2, C-H in CSCCO 93.9; ΔH 169.5 - 164.1 = 5.4 kcal/mol

CCCSSCCC + [H][H] (hydrogen) -> 2 CCCS; broken S-S in CCCSSCCC 65.9, H-H in [H][H] (hydrogen) 104.1; formed S-H in CCCS 86.9, S-H in CCCS 86.9; ΔH 170.0 - 173.8 = -3.8 kcal/mol

CNC(=O)OCC#N + F (hydrogen fluoride) -> N#CCOC(=O)NCF + [H][H] (hydrogen); broken C-H in CNC(=O)OCC#N 94.8, F-H in F (hydrogen fluoride) 136.3; formed C-F in N#CCOC(=O)NCF 110.2, H-H in [H][H] (hydrogen) 104.1; ΔH 231.1 - 214.3 = 16.8 kcal/mol

C=CN1CCOC(C)C1 + OO (hydrogen peroxide) -> C=CN1CCOC(O)C1 + CO (methanol); broken C-C in C=CN1CCOC(C)C1 89.9, O-O in OO (hydrogen peroxide) 50.1; formed C-O in C=CN1CCOC(O)C1 99.4, C-O in CO (methanol) 91.8; ΔH 140.0 - 191.2 = -51.2 kcal/mol

CCC1OCCCS1 + CCl (chloromethane) -> CC1OCCCS1 + CCCl (chloroethane); broken C-C in CCC1OCCCS1 84.3, C-Cl in CCl (chloromethane) 83.6; formed C-C in CC1OCCCS1 85.3, C-Cl in CCCl (chloroethane) 84.7; ΔH 167.9 - 170.0 = -2.1 kcal/mol

CC(C)N(O)C(=O)O + Cl (hydrogen chloride) -> CC(Cl)N(O)C(=O)O + C (methane); broken C-C in CC(C)N(O)C(=O)O 84.6, Cl-H in Cl (hydrogen chloride) 103.0; formed C-Cl in CC(Cl)N(O)C(=O)O 79.7, C-H in C (methane) 104.7; ΔH 187.6 - 184.4 = 3.2 kcal/mol

c1nncc2nsnc12 + ClCl (chlorine) -> Cl (hydrogen chloride) + Clc1nncc2nsnc12; broken H-C in c1nncc2nsnc12 107.9, Cl-Cl in ClCl (chlorine) 57.8; formed H-Cl in Cl (hydrogen chloride) 103.0, C-Cl in Clc1nncc2nsnc12 91.0; ΔH 165.7 - 194.0 = -28.3 kcal/mol